# Conformers of C=CCOC(=N)CC#N, calculated (gas phase, atoms numbered as in the SMILES, hydrogens last, machine-learned potential, ±0.1 kcal/mol)

conformer  shape                                                                  relative energy (kcal/mol)
1          C1-C2-C3-O4 126°; C2-C3-O4-C5 178°; C3-O4-C5-N6 0°; O4-C5-C7-C8 -180°  0.00
2          C1-C2-C3-O4 0°; C2-C3-O4-C5 180°; C3-O4-C5-N6 0°; O4-C5-C7-C8 179°     0.09
3          C1-C2-C3-O4 126°; C2-C3-O4-C5 176°; C3-O4-C5-N6 3°; O4-C5-C7-C8 63°    1.93
4          C1-C2-C3-O4 -123°; C2-C3-O4-C5 -179°; C3-O4-C5-N6 2°; O4-C5-C7-C8 65°  2.14